# Computed bonds broken and formed (isolated molecules, 298.15 K, bond dissociation enthalpies in kJ/mol, from a machine-learned potential, ±1.9 kJ/mol)

C=C=CCP(C)C + S (hydrogen sulfide) -> C=C=CS + CP(C)C
Broken: C-C in C=C=CCP(C)C 314, S-H in S (hydrogen sulfide) 380
Formed: C-S in C=C=CS 267, C-H in CP(C)C 408
ΔH = 694 - 675 = 19 kJ/mol

C=C=CCSC + O (water) -> CSCO + C=C=C (allene)
Broken: C-C in C=C=CCSC 304, O-H in O (water) 496
Formed: C-O in CSCO 368, C-H in C=C=C (allene) 379
ΔH = 800 - 747 = 53 kJ/mol

C=C=CC[N+](=O)[O-] + O (water) -> O=[N+]([O-])CC=C=CO + [H][H] (hydrogen)
Broken: C-H in C=C=CC[N+](=O)[O-] 380, O-H in O (water) 496
Formed: C-O in O=[N+]([O-])CC=C=CO 353, H-H in [H][H] (hydrogen) 435
ΔH = 876 - 788 = 88 kJ/mol

C=CC=C=CC + S (hydrogen sulfide) -> C=CC=C=CCS + [H][H] (hydrogen)
Broken: C-H in C=CC=C=CC 373, S-H in S (hydrogen sulfide) 380
Formed: C-S in C=CC=C=CCS 261, H-H in [H][H] (hydrogen) 435
ΔH = 753 - 696 = 57 kJ/mol